Electron affinities of radicals, calculated (gas phase, 298.15 K, machine-learned potential, ±2 kJ/mol)

radical                        anion                           electron affinity (kJ/mol)
[CH2]C(=O)OC(O)=CC(=O)CC1CCC1  [CH2-]C(=O)OC(O)=CC(=O)CC1CCC1  277.2
CC(=O)OC([O])=CC(=O)CC1CCC1    CC(=O)OC([O-])=CC(=O)CC1CCC1    311.9